## Bond lengths and angles, computed (gas phase, atoms numbered as in the SMILES, hydrogens last)

### CCO[C@@H](C)O[C@@H]1C[C@]1(F)Sc1ncn[nH]1

bond	length (Å)
C1-C2	1.508
C2-O3	1.420
O3-C4	1.407
C4-C5	1.506
C4-O6	1.408
O6-C7	1.380
C7-C8	1.499
C8-C9	1.497
C9-F10	1.384
C9-S11	1.758
S11-C12	1.748
C12:N13	1.320
N13:C14	1.362
C14:N15	1.321
N15:N16	1.352
C9-C7	1.507
N16:C12	1.346

angle	value (degrees)
C1-C2-O3	107.9
C2-O3-C4	113.1
O3-C4-C5	112.6
O3-C4-O6	107.7
C5-C4-O6	106.9
C4-O6-C7	113.6
O6-C7-C8	116.0
O6-C7-C9	120.3
C8-C7-C9	59.7
C7-C8-C9	60.4
C8-C9-F10	115.0
C8-C9-S11	119.2
C8-C9-C7	59.9
F10-C9-S11	114.1

### CCO[C@@H](C)O[C@H]1C[C@@]1(F)Sc1ncn[nH]1

bond	length (Å)
C1-C2	1.509
C2-O3	1.425
O3-C4	1.414
C4-C5	1.506
C4-O6	1.397
O6-C7	1.393
C7-C8	1.500
C8-C9	1.503
C9-F10	1.370
C9-S11	1.760
S11-C12	1.750
C12:N13	1.322
N13:C14	1.359
C14:N15	1.321
N15:N16	1.352
C9-C7	1.501
N16:C12	1.341

angle	value (degrees)
C1-C2-O3	107.9
C2-O3-C4	115.1
O3-C4-C5	112.3
O3-C4-O6	107.4
C5-C4-O6	107.5
C4-O6-C7	113.6
O6-C7-C8	117.5
O6-C7-C9	121.2
C8-C7-C9	60.1
C7-C8-C9	60.0
C8-C9-F10	115.1
C8-C9-S11	116.6
C8-C9-C7	59.9
F10-C9-S11	114.7

### CCO[C@@H](C)c1ccc(C#N)c(NC[C@@H]2C[C@H]3CCCO[C@H]3C2)c1

bond	length (Å)
C1-C2	1.516
C2-O3	1.421
O3-C4	1.415
C4-C5	1.517
C4-C6	1.514
C6:C7	1.397
C7:C8	1.383
C8:C9	1.396
C9-C10	1.428
C10#N11	1.160
C9:C12	1.411
C12-N13	1.368
N13-C14	1.447
C14-C15	1.517
C15-C16	1.547
C16-C17	1.538
C17-C18	1.526
C18-C19	1.526
C19-C20	1.517
C20-O21	1.418
O21-C22	1.420
C22-C23	1.515
C12:C24	1.403
C24:C6	1.388
C23-C15	1.542
C22-C17	1.529

angle	value (degrees)
C1-C2-O3	112.5
C2-O3-C4	113.9
O3-C4-C5	106.5
O3-C4-C6	111.7
C5-C4-C6	111.1
C4-C6-C7	119.8
C4-C6-C24	119.7
C7-C6-C24	120.5
C6-C7-C8	119.3
C7-C8-C9	120.5
C8-C9-C10	120.9
C8-C9-C12	120.9
C10-C9-C12	118.2
C9-C10-N11	175.9

### CCO[C@@H](C)c1ccc(C#N)c(NC[C@H]2C[C@@H]3CCCO[C@H]3C2)c1

bond	length (Å)
C1-C2	1.509
C2-O3	1.418
O3-C4	1.413
C4-C5	1.517
C4-C6	1.514
C6:C7	1.397
C7:C8	1.383
C8:C9	1.396
C9-C10	1.428
C10#N11	1.160
C9:C12	1.411
C12-N13	1.369
N13-C14	1.447
C14-C15	1.518
C15-C16	1.560
C16-C17	1.524
C17-C18	1.516
C18-C19	1.531
C19-C20	1.524
C20-O21	1.424
O21-C22	1.407
C22-C23	1.513
C12:C24	1.403
C24:C6	1.388
C23-C15	1.546
C22-C17	1.520

angle	value (degrees)
C1-C2-O3	108.1
C2-O3-C4	113.0
O3-C4-C5	106.8
O3-C4-C6	112.1
C5-C4-C6	110.9
C4-C6-C7	119.8
C4-C6-C24	119.7
C7-C6-C24	120.5
C6-C7-C8	119.3
C7-C8-C9	120.5
C8-C9-C10	121.0
C8-C9-C12	120.9
C10-C9-C12	118.1
C9-C10-N11	175.7

### CCO[C@@H](C1(B(O)OC(C)(C)CCCO)NCCCN1)[Si](C)(C)C

bond	length (Å)
C1-C2	1.516
C2-O3	1.421
O3-C4	1.444
C4-C5	1.544
C5-B6	1.610
B6-O7	1.359
B6-O8	1.354
O8-C9	1.448
C9-C10	1.521
C9-C11	1.522
C9-C12	1.527
C12-C13	1.524
C13-C14	1.516
C14-O15	1.420
C5-N16	1.488
N16-C17	1.465
C17-C18	1.535
C18-C19	1.536
C19-N20	1.457
C4-Si21	1.927
Si21-C22	1.876
Si21-C23	1.869
Si21-C24	1.865
N20-C5	1.471

angle	value (degrees)
C1-C2-O3	113.6
C2-O3-C4	114.4
O3-C4-C5	109.5
O3-C4-Si21	110.4
C5-C4-Si21	116.2
C4-C5-B6	110.0
C4-C5-N16	107.1
C4-C5-N20	110.9
B6-C5-N16	104.6
B6-C5-N20	111.2
N16-C5-N20	112.8
C5-B6-O7	117.0
C5-B6-O8	119.3
O7-B6-O8	123.7